Bond dissociation enthalpies, calculated (isolated molecules, 298.15 K, ±1.8 kJ/mol)

CC(C)(C)C(C)(O)C#N

bond: radicals formed; bond dissociation enthalpy (kJ/mol)
C-C: [CH3] + C[C](C)C(C)(O)C#N; 364.2
C-C: C[C](C)C + C[C](O)C#N; 308.0
C-C: CC(C)(C)[C](O)C#N + [CH3]; 321.8
C-O: C[C](C#N)C(C)(C)C + [OH]; 354.5
C-C: C[C](O)C(C)(C)C + [C]#N; 475.3
C-H: [CH2]C(C)(C)C(C)(O)C#N + [H]; 425.9
C-H: [CH2]C(O)(C#N)C(C)(C)C + [H]; 429.0
O-H: CC(C)(C)C(C)([O])C#N + [H]; 448.2

CC(Br)P(C)C

C-C: [CH3] + CP(C)[CH]Br; 358.6
C-Br: C[CH]P(C)C + [Br]; 282.5
C-P: C[CH]Br + C[P]C; 300.8
C-P: C[P]C(C)Br + [CH3]; 312.9
C-H: [CH2]C(Br)P(C)C + [H]; 416.6
C-H: C[C](Br)P(C)C + [H]; 394.8
C-H: [CH2]P(C)C(C)Br + [H]; 411.8

Sc1cc[nH]n1

C-S: [SH] + [c]1cc[nH]n1; 385.5
S-H: [S]c1cc[nH]n1 + [H]; 338.7
C-H: Sc1[c]c[nH]n1 + [H]; 507.8
C-H: Sc1c[c][nH]n1 + [H]; 500.0
N-H: SC1=N[N]C=C1 + [H]; 413.5